## Calculated conformers (gas phase, atoms numbered as in the SMILES, hydrogens last, machine-learned potential, ±0.4 kJ/mol)

### N#C[C@H]1CC[C@@H](Cl)C[C@]1(O)C(N)=O

| conformer | shape | relative energy (kJ/mol) |
| --- | --- | --- |
| 1 | C8-C9-O10-H22 35°; C8-C9-C11-N12 120°; C9-C11-N12-H23 174°; C2 on C3 equatorial; Cl7 on C6 axial; O10 on C9 axial; C11 on C9 equatorial | 0.0 |
| 2 | C8-C9-O10-H22 61°; C8-C9-C11-N12 121°; C9-C11-N12-H23 -3°; C2 on C3 axial; Cl7 on C6 equatorial; O10 on C9 equatorial; C11 on C9 axial | 2.8 |
| 3 | C8-C9-O10-H22 -121°; C8-C9-C11-N12 -62°; C9-C11-N12-H23 -174°; C2 on C3 equatorial; Cl7 on C6 axial; O10 on C9 axial; C11 on C9 equatorial; hydrogen bond O10-H···O13 1.91 Å | 26.0 |

### N#C[C@H]1CC[C@@H](Cl)C[C@@]1(O)C(N)=O

| conformer | shape | relative energy (kJ/mol) |
| --- | --- | --- |
| 1 | C8-C9-O10-H22 124°; C8-C9-C11-N12 55°; C9-C11-N12-H23 176°; C2 on C3 axial; Cl7 on C6 equatorial; O10 on C9 axial; C11 on C9 equatorial; hydrogen bond O10-H···O13 1.87 Å | 0.0 |
| 2 | C8-C9-O10-H22 46°; C8-C9-C11-N12 -154°; C9-C11-N12-H23 179°; C2 on C3 axial; Cl7 on C6 equatorial; O10 on C9 axial; C11 on C9 equatorial | 24.2 |
| 3 | C8-C9-O10-H22 130°; C8-C9-C11-N12 61°; C9-C11-N12-H23 -177°; C2 on C3 equatorial; Cl7 on C6 axial; O10 on C9 equatorial; C11 on C9 axial; hydrogen bond O10-H···O13 1.84 Å | 27.1 |
| 4 | C8-C9-O10-H22 -176°; C8-C9-C11-N12 -71°; C9-C11-N12-H23 -174°; C2 on C3 equatorial; Cl7 on C6 axial; O10 on C9 equatorial; C11 on C9 axial | 28.5 |
| 5 | C8-C9-O10-H22 178°; C8-C9-C11-N12 -53°; C9-C11-N12-H23 -170°; C2 on C3 axial; Cl7 on C6 equatorial; O10 on C9 axial; C11 on C9 equatorial | 28.7 |

### N#C[C@H]1CC[C@H](N)N[C@H]1Oc1cnc(CO)c(O)n1

| conformer | shape | relative energy (kJ/mol) |
| --- | --- | --- |
| 1 | C5-C6-N7-H26 -69°; N8-C9-O10-C11 -73°; C9-O10-C11-C12 -174°; N13-C14-C15-O16 141°; C14-C15-O16-H33 -71°; C2 on C3 equatorial; N7 on C6 equatorial; O10 on C9 axial; hydrogen bond O18-H···O16 1.87 Å | 0.0 |
| 2 | C5-C6-N7-H26 -69°; N8-C9-O10-C11 -73°; C9-O10-C11-C12 -174°; N13-C14-C15-O16 -139°; C14-C15-O16-H33 70°; C2 on C3 equatorial; N7 on C6 equatorial; O10 on C9 axial; hydrogen bond O18-H···O16 1.88 Å | 0.7 |
| 3 | C5-C6-N7-H26 69°; N8-C9-O10-C11 -136°; C9-O10-C11-C12 178°; N13-C14-C15-O16 -4°; C14-C15-O16-H33 6°; C2 on C3 equatorial; N7 on C6 equatorial; O10 on C9 axial; hydrogen bond O16-H···N13 2.02 Å | 9.6 |
| 4 | C5-C6-N7-H26 174°; N8-C9-O10-C11 -73°; C9-O10-C11-C12 -175°; N13-C14-C15-O16 -140°; C14-C15-O16-H33 71°; C2 on C3 equatorial; N7 on C6 equatorial; O10 on C9 axial; hydrogen bond O18-H···O16 1.88 Å | 13.9 |
| 5 | C5-C6-N7-H26 -175°; N8-C9-O10-C11 -74°; C9-O10-C11-C12 -174°; N13-C14-C15-O16 0°; C14-C15-O16-H33 1°; hydrogen bond O16-H···N13 2.02 Å | 24.7 |

### N#C[C@H]1CC[C@H](N)N[C@@H]1Oc1cnc(CO)c(O)n1

| conformer | shape | relative energy (kJ/mol) |
| --- | --- | --- |
| 1 | C5-C6-N7-H26 177°; N8-C9-O10-C11 79°; C9-O10-C11-C12 -166°; N13-C14-C15-O16 0°; C14-C15-O16-H33 0°; C2 on C3 equatorial; N7 on C6 equatorial; O10 on C9 equatorial; hydrogen bond O16-H···N13 2.02 Å | 0.0 |
| 2 | C5-C6-N7-H26 67°; N8-C9-O10-C11 163°; C9-O10-C11-C12 -174°; N13-C14-C15-O16 1°; C14-C15-O16-H33 -1°; hydrogen bond O16-H···N13 2.03 Å | 1.0 |
| 3 | C5-C6-N7-H26 76°; N8-C9-O10-C11 71°; C9-O10-C11-C12 -176°; N13-C14-C15-O16 0°; C14-C15-O16-H33 0°; hydrogen bond O16-H···N13 2.02 Å | 1.7 |
| 4 | C5-C6-N7-H26 -57°; N8-C9-O10-C11 -61°; C9-O10-C11-C12 -179°; N13-C14-C15-O16 -146°; C14-C15-O16-H33 -173°; C2 on C3 equatorial; N7 on C6 equatorial; O10 on C9 equatorial; hydrogen bond N8-H···N19 2.23 Å; hydrogen bond O18-H···O16 1.81 Å | 6.2 |
| 5 | C5-C6-N7-H26 175°; N8-C9-O10-C11 169°; C9-O10-C11-C12 -171°; N13-C14-C15-O16 2°; C14-C15-O16-H33 -3°; hydrogen bond O16-H···N13 2.02 Å | 17.5 |

### N#C[C@H]1CC[C@@H](N)N[C@H]1Oc1cnc(CO)c(O)n1

| conformer | shape | relative energy (kJ/mol) |
| --- | --- | --- |
| 1 | C5-C6-N7-H26 -173°; N8-C9-O10-C11 -73°; C9-O10-C11-C12 -178°; N13-C14-C15-O16 2°; C14-C15-O16-H33 -1°; C2 on C3 equatorial; N7 on C6 axial; O10 on C9 axial; hydrogen bond O16-H···N13 2.03 Å | 0.0 |
| 2 | C5-C6-N7-H26 54°; N8-C9-O10-C11 -73°; C9-O10-C11-C12 -177°; N13-C14-C15-O16 145°; C14-C15-O16-H33 174°; C2 on C3 equatorial; N7 on C6 axial; O10 on C9 axial; hydrogen bond O18-H···O16 1.82 Å | 2.6 |
| 3 | C5-C6-N7-H26 56°; N8-C9-O10-C11 -159°; C9-O10-C11-C12 179°; N13-C14-C15-O16 -146°; C14-C15-O16-H33 -173°; C2 on C3 axial; N7 on C6 equatorial; O10 on C9 equatorial; hydrogen bond O18-H···O16 1.81 Å | 13.0 |
| 4 | C5-C6-N7-H26 -169°; N8-C9-O10-C11 -138°; C9-O10-C11-C12 -179°; N13-C14-C15-O16 -122°; C14-C15-O16-H33 -66°; C2 on C3 equatorial; N7 on C6 axial; O10 on C9 axial | 13.5 |
| 5 | C5-C6-N7-H26 -176°; N8-C9-O10-C11 -159°; C9-O10-C11-C12 179°; N13-C14-C15-O16 144°; C14-C15-O16-H33 173°; C2 on C3 axial; N7 on C6 equatorial; O10 on C9 equatorial; hydrogen bond O18-H···O16 1.82 Å | 15.1 |

### N#C[C@H]1CC[C@@H](N)N[C@@H]1Oc1cnc(CO)c(O)n1

| conformer | shape | relative energy (kJ/mol) |
| --- | --- | --- |
| 1 | C5-C6-N7-H26 51°; N8-C9-O10-C11 70°; C9-O10-C11-C12 -176°; N13-C14-C15-O16 4°; C14-C15-O16-H33 -5°; C2 on C3 axial; N7 on C6 equatorial; O10 on C9 axial; hydrogen bond O16-H···N13 2.03 Å | 0.0 |
| 2 | C5-C6-N7-H26 51°; N8-C9-O10-C11 157°; C9-O10-C11-C12 -176°; N13-C14-C15-O16 -145°; C14-C15-O16-H33 -173°; C2 on C3 axial; N7 on C6 equatorial; O10 on C9 axial; hydrogen bond O18-H···O16 1.82 Å | 9.5 |
| 3 | C5-C6-N7-H26 61°; N8-C9-O10-C11 78°; C9-O10-C11-C12 170°; N13-C14-C15-O16 -147°; C14-C15-O16-H33 -174°; C2 on C3 equatorial; N7 on C6 axial; O10 on C9 equatorial; hydrogen bond O18-H···O16 1.81 Å | 19.7 |
| 4 | C5-C6-N7-H26 68°; N8-C9-O10-C11 69°; C9-O10-C11-C12 -175°; N13-C14-C15-O16 1°; C14-C15-O16-H33 -2°; hydrogen bond O16-H···N13 2.03 Å | 22.9 |
| 5 | C5-C6-N7-H26 -69°; N8-C9-O10-C11 160°; C9-O10-C11-C12 -91°; N13-C14-C15-O16 -121°; C14-C15-O16-H33 -67°; C2 on C3 axial; N7 on C6 equatorial; O10 on C9 axial | 29.6 |